Computed bonds broken and formed (gas phase, 298.15 K, bond dissociation enthalpies in kJ/mol, ±2 kJ/mol)

NC(=O)CO[N+](=O)[O-] + hydrogen chloride, Cl -> NC(=O)Cl + methyl nitrate, CO[N+](=O)[O-]: ΔH 16.5 kJ/mol
  broken: C-C in NC(=O)CO[N+](=O)[O-] 357.9, Cl-H in hydrogen chloride, Cl 431.1
  formed: C-Cl in NC(=O)Cl 353.2, C-H in methyl nitrate, CO[N+](=O)[O-] 419.3

Cc1ccc(N(C)C)c([N+](=O)[O-])c1 + chloromethane, CCl -> methane, C + Cc1cc(Cl)c(N(C)C)c([N+](=O)[O-])c1: ΔH -12.7 kJ/mol
  broken: H-C in Cc1ccc(N(C)C)c([N+](=O)[O-])c1 469.0, C-Cl in chloromethane, CCl 349.7
  formed: H-C in methane, C 438.0, C-Cl in Cc1cc(Cl)c(N(C)C)c([N+](=O)[O-])c1 393.4

NC(=O)c1cc(CC(=O)O)n[nH]1 + ammonia, N -> NCc1cc(C(N)=O)[nH]n1 + formic acid, O=CO: ΔH 65.2 kJ/mol
  broken: C-C in NC(=O)c1cc(CC(=O)O)n[nH]1 345.7, N-H in ammonia, N 448.6
  formed: C-N in NCc1cc(C(N)=O)[nH]n1 317.5, C-H in formic acid, O=CO 411.6